**Geometry and vibrations of CC(C)(C)/C=C\C=C\[SiH3], C8H16Si, computed (gas phase, Å, at the energy minimum)**

25
CC(C)(C)/C=C\C=C\[SiH3]
H 3.8395 -2.1048 2.8150
Si 3.2227 -0.7813 2.5917
C -0.0493 0.1615 -1.5139
C 1.1647 -0.0959 -0.9960
H -2.4976 -0.1940 -2.6047
H 3.5514 -0.5941 0.0472
H 1.9910 -0.6730 3.3995
H -1.0633 -1.2611 0.6808
H -2.3528 1.6025 0.6256
H -1.0888 2.4014 -0.3159
C 1.5202 -0.2970 0.3999
C -1.3841 0.3091 -0.8093
H 1.9962 -0.1636 -1.6898
C -1.3621 1.4734 0.1864
C 2.7792 -0.5445 0.8115
H -1.8216 -1.8153 -0.8081
C -2.4461 0.6095 -1.8688
H -2.2202 1.5385 -2.3935
H -0.0871 0.2785 -2.5923
H 0.7319 -0.2425 1.1402
C -1.7742 -0.9904 -0.0972
H -3.4285 0.7101 -1.4065
H 4.1891 0.2428 3.0380
H -2.7571 -0.8806 0.3644
H -0.6531 1.3108 0.9955

Frequencies (harmonic, cm-1): 47, 79, 94, 129, 182, 202, 214, 253, 268, 294, 297, 325, 382, 383, 426, 503, 608, 654, 682, 754, 761, 827, 855, 916, 948, 949, 950, 954, 962, 976, 985, 1032, 1055, 1057, 1102, 1204, 1248, 1255, 1272, 1318, 1336, 1402, 1402, 1423, 1443, 1486, 1491, 1491, 1509, 1511, 1523, 1609, 1678, 2242, 2246, 2250, 3026, 3031, 3034, 3102, 3104, 3106, 3110, 3117, 3126, 3128, 3130, 3152, 3176
Zero-point energy: 134.1 kcal/mol
Entropy at 298.15 K (vibrations below 60 cm^-1 counted as 60): 447.8 J/(mol K)
Rotational constants (GHz): 3.034, 0.525, 0.499